## Geometry, computed (isolated molecules, Å, at the energy minimum)

### C=C(C)[C@H]1C[C@H]1/C=C/CO, C9H14O

24
C9H14O
C -1.104 -2.535 -0.196
C -1.472 -1.254 -0.277
C -1.819 -0.599 -1.581
C -1.566 -0.363 0.909
C -0.774 -0.586 2.154
C -0.418 0.577 1.253
C 0.829 0.523 0.477
C 1.604 1.577 0.209
C 2.863 1.481 -0.589
O 2.810 2.271 -1.773
H -0.867 -2.995 0.753
H -1.041 -3.152 -1.081
H -1.145 0.239 -1.770
H -2.831 -0.192 -1.548
H -1.753 -1.298 -2.411
H -2.544 0.087 1.041
H -1.235 -0.366 3.104
H -0.078 -1.412 2.163
H -0.704 1.562 1.598
H 1.127 -0.455 0.109
H 1.323 2.566 0.558
H 3.069 0.434 -0.827
H 3.711 1.871 -0.028
H 2.016 2.018 -2.249

Rotational constants (GHz): 2.019, 0.677, 0.582

### C=C(C)[C@H]1C[C@@H]1/C=C\CO, C9H14O

24
C9H14O
C -2.721 1.400 0.903
C -1.874 1.173 -0.104
C -2.333 0.656 -1.435
C -0.409 1.387 0.005
C 0.305 1.447 1.313
C 0.465 0.222 0.443
C 1.745 -0.000 -0.247
C 2.298 -1.172 -0.581
C 1.742 -2.528 -0.290
O 2.648 -3.313 0.480
H -3.778 1.203 0.792
H -2.384 1.790 1.852
H -1.857 -0.300 -1.658
H -3.413 0.524 -1.462
H -2.048 1.345 -2.232
H 0.020 1.978 -0.796
H 1.154 2.110 1.391
H -0.272 1.334 2.218
H -0.085 -0.649 0.769
H 2.280 0.906 -0.517
H 3.255 -1.165 -1.090
H 1.602 -3.085 -1.215
H 0.772 -2.462 0.206
H 2.888 -2.799 1.254

Rotational constants (GHz): 2.434, 0.578, 0.541

### C1CC[C@H]2CCCO[C@H]3CCNC[C@]23OC1, C13H23NO2

39
C13H23NO2
C -0.342 1.663 2.414
C -0.060 0.299 3.058
C 0.659 -0.713 2.166
C 0.049 -0.962 0.777
C -1.452 -1.253 0.910
C -2.029 -2.045 -0.262
C -2.436 -1.150 -1.430
O -1.663 0.026 -1.532
C -0.266 -0.177 -1.633
C 0.244 0.755 -2.720
C 1.760 0.692 -2.845
N 2.449 0.915 -1.579
C 1.963 0.000 -0.561
C 0.444 0.085 -0.289
O 0.077 1.423 0.024
C 0.543 2.008 1.229
H -0.239 2.448 3.167
H -1.370 1.713 2.052
H 0.557 0.438 3.948
H -0.999 -0.130 3.411
H 0.667 -1.671 2.693
H 1.707 -0.428 2.069
H 0.507 -1.892 0.415
H -1.585 -1.840 1.822
H -2.009 -0.324 1.042
H -2.910 -2.605 0.056
H -1.295 -2.787 -0.584
H -3.456 -0.794 -1.289
H -2.402 -1.711 -2.372
H -0.055 -1.216 -1.923
H -0.237 0.485 -3.661
H -0.072 1.767 -2.463
H 2.063 -0.294 -3.210
H 2.116 1.423 -3.571
H 2.260 1.862 -1.271
H 2.198 -1.019 -0.882
H 2.528 0.175 0.353
H 0.501 3.081 1.047
H 1.589 1.751 1.423

Rotational constants (GHz): 0.691, 0.567, 0.396

### C1CC[C@H]2CCCO[C@H]3CCNC[C@@]23OC1, C13H23NO2

39
C13H23NO2
C 0.561 1.190 -3.093
C 1.271 1.999 -2.009
C 0.467 2.192 -0.721
C 0.628 1.073 0.325
C 0.123 1.589 1.684
C 0.706 0.888 2.905
C 0.543 -0.617 2.902
O 1.307 -1.202 1.861
C 0.649 -1.490 0.639
C -0.346 -2.641 0.799
C -1.272 -2.752 -0.399
N -2.120 -1.552 -0.485
C -1.516 -0.357 0.095
C 0.007 -0.278 -0.099
O 0.346 -0.591 -1.463
C -0.322 0.109 -2.498
H -0.070 1.840 -3.705
H 1.299 0.743 -3.760
H 1.536 2.975 -2.418
H 2.210 1.509 -1.749
H -0.590 2.371 -0.943
H 0.822 3.106 -0.241
H 1.705 0.894 0.420
H -0.969 1.559 1.717
H 0.389 2.645 1.754
H 0.245 1.292 3.810
H 1.775 1.103 2.965
H -0.511 -0.895 2.833
H 0.927 -1.034 3.833
H 1.457 -1.810 -0.017
H 0.208 -3.569 0.938
H -0.951 -2.496 1.696
H -1.914 -3.627 -0.291
H -0.669 -2.885 -1.301
H -2.346 -1.376 -1.452
H -2.029 0.518 -0.305
H -1.718 -0.346 1.166
H -1.249 0.553 -2.135
H -0.591 -0.628 -3.259

Rotational constants (GHz): 0.722, 0.556, 0.383